Calculated bond strengths (gas phase, 298.15 K, some bonds left out, machine-learned potential, ±2 kJ/mol):

CC(CCC#N)OC(=O)Cc1ccc(F)cc1:

| bond | radicals formed | bond dissociation enthalpy (kJ/mol) |
| --- | --- | --- |
| C-C | CC(CCC#N)O[C]=O + [CH2]c1ccc(F)cc1 | 341.5 |
| C-C | [CH2]C(C)OC(=O)Cc1ccc(F)cc1 + [CH2]C#N | 357.7 |
| C-H | CC(CCC#N)OC(=O)[CH]c1ccc(F)cc1 + hydrogen atom ([H]) | 358.2 |
| C-C | methyl radical ([CH3]) + N#CCC[CH]OC(=O)Cc1ccc(F)cc1 | 380.3 |
| C-C | C[CH]OC(=O)Cc1ccc(F)cc1 + [CH2]CC#N | 384.0 |
| C-O | C[CH]CCC#N + [O]C(=O)Cc1ccc(F)cc1 | 385.8 |
| C-H | CC(C[CH]C#N)OC(=O)Cc1ccc(F)cc1 + hydrogen atom ([H]) | 389.5 |
| C-H | C[C](CCC#N)OC(=O)Cc1ccc(F)cc1 + hydrogen atom ([H]) | 410.5 |
| C-C | [CH2]C(=O)OC(C)CCC#N + Fc1cc[c]cc1 | 420.1 |
| C-H | CC([CH]CC#N)OC(=O)Cc1ccc(F)cc1 + hydrogen atom ([H]) | 421.8 |
| C-O | CC([O])CCC#N + O=[C]Cc1ccc(F)cc1 | 425.9 |
| C-H | [CH2]C(CCC#N)OC(=O)Cc1ccc(F)cc1 + hydrogen atom ([H]) | 431.9 |
| C-H | CC(CCC#N)OC(=O)Cc1[c]cc(F)cc1 + hydrogen atom ([H]) | 472.0 |
| C-H | CC(CCC#N)OC(=O)Cc1c[c]c(F)cc1 + hydrogen atom ([H]) | 479.4 |
| C-C | [CH2]CC(C)OC(=O)Cc1ccc(F)cc1 + [C]#N | 509.3 |
| C-F | CC(CCC#N)OC(=O)Cc1cc[c]cc1 + fluorine atom ([F]) | 526.5 |

COC(=O)c1cnccc1[N+](=O)[O-]:

| bond | radicals formed | bond dissociation enthalpy (kJ/mol) |
| --- | --- | --- |
| C-N | COC(=O)c1[c]ccnc1 + O=[N+][O-] | 273.4 |
| C-O | methyl radical ([CH3]) + [O]C(=O)c1cnccc1[N+](=O)[O-] | 378.7 |
| C-H | [CH2]OC(=O)c1cnccc1[N+](=O)[O-] + hydrogen atom ([H]) | 419.0 |
| C-C | CO[C]=O + O=[N+]([O-])c1[c]cncc1 | 435.7 |
| C-H | COC(=O)c1cn[c]cc1[N+](=O)[O-] + hydrogen atom ([H]) | 454.0 |
| C-H | COC(=O)c1[c]nccc1[N+](=O)[O-] + hydrogen atom ([H]) | 458.1 |
| C-H | COC(=O)c1cnc[c]c1[N+](=O)[O-] + hydrogen atom ([H]) | 485.8 |

CS(=O)(=O)CC=CCC(N)=O:

| bond | radicals formed | bond dissociation enthalpy (kJ/mol) |
| --- | --- | --- |
| C-S | C[S](=O)=O + [CH2]C=CCC(N)=O | 252.8 |
| C-S | methyl radical ([CH3]) + NC(=O)CC=CC[S](=O)=O | 304.4 |
| C-C | [CH2]C=CCS(C)(=O)=O + N[C]=O | 312.7 |
| C-H | CS(=O)(=O)CC=C[CH]C(N)=O + hydrogen atom ([H]) | 352.1 |
| C-H | CS(=O)(=O)[CH]C=CCC(N)=O + hydrogen atom ([H]) | 377.4 |
| C-C | [CH]=CCS(C)(=O)=O + [CH2]C(N)=O | 421.9 |
| C-N | CS(=O)(=O)CC=CC[C]=O + amino radical ([NH2]) | 422.9 |
| C-H | [CH2]S(=O)(=O)CC=CCC(N)=O + hydrogen atom ([H]) | 439.1 |
| C-C | [CH2]S(C)(=O)=O + [CH]=CCC(N)=O | 451.4 |
| C-H | CS(=O)(=O)C[C]=CCC(N)=O + hydrogen atom ([H]) | 456.4 |
| C-H | CS(=O)(=O)CC=[C]CC(N)=O + hydrogen atom ([H]) | 456.7 |
| N-H | CS(=O)(=O)CC=CCC([NH])=O + hydrogen atom ([H]) | 477.4 |

CC(=O)OC1CN(CO)CCO1:

| bond | radicals formed | bond dissociation enthalpy (kJ/mol) |
| --- | --- | --- |
| C-N | CC(=O)OC1C[N]CCO1 + [CH2]O | 345.5 |
| C-O | CC([O])=O + OCN1C[CH]OCC1 | 380.5 |
| C-O | [CH2]N1CCOC(OC(C)=O)C1 + hydroxyl radical ([OH]) | 382.2 |
| C-C | methyl radical ([CH3]) + O=[C]OC1CN(CO)CCO1 | 390.6 |
| C-H | CC(=O)OC1CN(CO)[CH]CO1 + hydrogen atom ([H]) | 394.0 |
| C-H | CC(=O)OC1[CH]N(CO)CCO1 + hydrogen atom ([H]) | 399.0 |
| C-H | CC(=O)OC1CN([CH]O)CCO1 + hydrogen atom ([H]) | 401.3 |
| C-O | acetyl radical (C[C]=O) + [O]C1CN(CO)CCO1 | 409.8 |
| C-H | CC(=O)OC1CN(CO)C[CH]O1 + hydrogen atom ([H]) | 411.7 |
| C-H | [CH2]C(=O)OC1CN(CO)CCO1 + hydrogen atom ([H]) | 412.4 |
| C-H | CC(=O)O[C]1CN(CO)CCO1 + hydrogen atom ([H]) | 414.1 |
| O-H | CC(=O)OC1CN(C[O])CCO1 + hydrogen atom ([H]) | 439.7 |

CN(CC1CCC1)C(=O)CS(C)(=O)=O:

| bond | radicals formed | bond dissociation enthalpy (kJ/mol) |
| --- | --- | --- |
| C-S | [CH2]C(=O)N(C)CC1CCC1 + C[S](=O)=O | 293.3 |
| C-S | CN(CC1CCC1)C(=O)C[S](=O)=O + methyl radical ([CH3]) | 312.4 |
| C-C | [CH2]N(C)C(=O)CS(C)(=O)=O + [CH]1CCC1 | 354.5 |
| C-C | CN([C]=O)CC1CCC1 + [CH2]S(C)(=O)=O | 374.1 |
| C-N | methyl radical ([CH3]) + CS(=O)(=O)CC(=O)[N]CC1CCC1 | 381.0 |
| C-N | C[N]C(=O)CS(C)(=O)=O + [CH2]C1CCC1 | 381.3 |
| C-H | [CH2]N(CC1CCC1)C(=O)CS(C)(=O)=O + hydrogen atom ([H]) | 391.3 |
| C-H | CN([CH]C1CCC1)C(=O)CS(C)(=O)=O + hydrogen atom ([H]) | 392.7 |
| C-N | C[N]CC1CCC1 + CS(=O)(=O)C[C]=O | 402.1 |
| C-H | CN(C[C]1CCC1)C(=O)CS(C)(=O)=O + hydrogen atom ([H]) | 413.1 |
| C-H | CN(CC1C[CH]C1)C(=O)CS(C)(=O)=O + hydrogen atom ([H]) | 419.4 |
| C-H | CN(CC1[CH]CC1)C(=O)CS(C)(=O)=O + hydrogen atom ([H]) | 420.7 |
| C-H | CN(CC1CCC1)C(=O)[CH]S(C)(=O)=O + hydrogen atom ([H]) | 423.9 |
| C-H | [CH2]S(=O)(=O)CC(=O)N(C)CC1CCC1 + hydrogen atom ([H]) | 441.3 |

CCCNC(=O)CC(F)(F)F:

| bond | radicals formed | bond dissociation enthalpy (kJ/mol) |
| --- | --- | --- |
| C-C | ethyl radical ([CH2]C) + [CH2]NC(=O)CC(F)(F)F | 349.5 |
| C-C | CCCN[C]=O + [CH2]C(F)(F)F | 370.1 |
| C-C | methyl radical ([CH3]) + [CH2]CNC(=O)CC(F)(F)F | 379.8 |
| C-C | [CH2]C(=O)NCCC + F[C](F)F | 399.9 |
| C-H | CC[CH]NC(=O)CC(F)(F)F + hydrogen atom ([H]) | 402.8 |
| C-N | [CH2]CC + [NH]C(=O)CC(F)(F)F | 411.6 |
| C-N | CCC[NH] + O=[C]CC(F)(F)F | 412.9 |
| C-H | C[CH]CNC(=O)CC(F)(F)F + hydrogen atom ([H]) | 415.7 |
| C-H | CCCNC(=O)[CH]C(F)(F)F + hydrogen atom ([H]) | 419.4 |
| C-H | [CH2]CCNC(=O)CC(F)(F)F + hydrogen atom ([H]) | 425.3 |
| N-H | CCC[N]C(=O)CC(F)(F)F + hydrogen atom ([H]) | 456.5 |
| C-F | CCCNC(=O)C[C](F)F + fluorine atom ([F]) | 530.1 |